Conformers, calculated (isolated molecules, atoms numbered as in the SMILES, hydrogens last, ±0.4 kJ/mol)

CC(=O)c1coc(C(C)=O)n1

| conformer | shape | relative energy (kJ/mol) |
| --- | --- | --- |
| 1 | C1-C2-C4-C5 -179°; O6-C7-C8-C9 179° | 0.00 |
| 2 | C1-C2-C4-C5 -180°; O6-C7-C8-C9 0° | 8.97 |
| 3 | C1-C2-C4-C5 0°; O6-C7-C8-C9 -180° | 11.84 |
| 4 | C1-C2-C4-C5 0°; O6-C7-C8-C9 1° | 26.24 |

C=C[C@H](O/C=C/C(C)(C)C)C(C)=O

| conformer | shape | relative energy (kJ/mol) |
| --- | --- | --- |
| 1 | C1-C2-C3-O4 4°; C2-C3-O4-C5 169°; C3-O4-C5-C6 3°; C5-C6-C7-C8 120°; C2-C3-C11-C12 90° | 0.00 |
| 2 | C1-C2-C3-O4 5°; C2-C3-O4-C5 83°; C3-O4-C5-C6 -8°; C5-C6-C7-C8 -121°; C2-C3-C11-C12 101° | 5.64 |
| 3 | C1-C2-C3-O4 3°; C2-C3-O4-C5 168°; C3-O4-C5-C6 155°; C5-C6-C7-C8 124°; C2-C3-C11-C12 91° | 7.24 |
| 4 | C1-C2-C3-O4 5°; C2-C3-O4-C5 78°; C3-O4-C5-C6 -176°; C5-C6-C7-C8 -123°; C2-C3-C11-C12 99° | 8.36 |

COC(=O)c1cccc(C(=O)NCCl)c1

| conformer | shape | relative energy (kJ/mol) |
| --- | --- | --- |
| 1 | C1-O2-C3-O4 0°; O2-C3-C5-C6 -2°; C8-C9-C10-O11 19°; C9-C10-N12-C13 -171°; C10-N12-C13-Cl14 91° | 0.00 |
| 2 | C1-O2-C3-O4 0°; O2-C3-C5-C6 -180°; C8-C9-C10-O11 21°; C9-C10-N12-C13 -171°; C10-N12-C13-Cl14 93° | 1.10 |
| 3 | C1-O2-C3-O4 -1°; O2-C3-C5-C6 179°; C8-C9-C10-O11 153°; C9-C10-N12-C13 170°; C10-N12-C13-Cl14 -93° | 2.97 |
| 4 | C1-O2-C3-O4 0°; O2-C3-C5-C6 1°; C8-C9-C10-O11 -150°; C9-C10-N12-C13 -170°; C10-N12-C13-Cl14 95° | 5.07 |